**Calculated bond dissociation enthalpy by substituent (isolated molecules, 298.15 K, ±0.02 eV)**

| substituent | molecule | product | bond dissociation enthalpy (eV) |
| --- | --- | --- | --- |
| amino | CN(C)C(=O)CCC(N)=O | CN(C)C(=O)[CH]CC(N)=O + [H] | 4.059 |
| methylsulfonyl | CN(C)C(=O)CCC(=O)S(C)(=O)=O | CN(C)C(=O)[CH]CC(=O)S(C)(=O)=O + [H] | 4.124 |
| H | CN(C)C(=O)CCC=O | CN(C)C(=O)[CH]CC=O + [H] | 4.160 |
| bromo | CN(C)C(=O)CCC(=O)Br | CN(C)C(=O)[CH]CC(=O)Br + [H] | 4.182 |
| 4-cyanophenyl | CN(C)C(=O)CCC(=O)c1ccc(C#N)cc1 | CN(C)C(=O)[CH]CC(=O)c1ccc(C#N)cc1 + [H] | 4.118 |
| hydroxy | CN(C)C(=O)CCC(=O)O | CN(C)C(=O)[CH]CC(=O)O + [H] | 4.060 |
| methyl | CC(=O)CCC(=O)N(C)C | CC(=O)C[CH]C(=O)N(C)C + [H] | 4.176 |

| substituent | molecule | product | bond dissociation enthalpy (eV) |
| --- | --- | --- | --- |
| isopropyl | CC(C)CNC(=O)NCC(F)(F)F | CC(C)CNC([NH])=O + [CH2]C(F)(F)F | 3.971 |
| cyano | N#CCNC(=O)NCC(F)(F)F | N#CCNC([NH])=O + [CH2]C(F)(F)F | 4.039 |
| methylthio | CSCNC(=O)NCC(F)(F)F | CSCNC([NH])=O + [CH2]C(F)(F)F | 4.013 |
| nitro | O=C(NC[N+](=O)[O-])NCC(F)(F)F | [NH]C(=O)NC[N+](=O)[O-] + [CH2]C(F)(F)F | 4.079 |
| tert-butyl | CC(C)(C)CNC(=O)NCC(F)(F)F | CC(C)(C)CNC([NH])=O + [CH2]C(F)(F)F | 3.976 |
| H | CNC(=O)NCC(F)(F)F | CNC([NH])=O + [CH2]C(F)(F)F | 3.971 |
| ethynyl | C#CCNC(=O)NCC(F)(F)F | C#CCNC([NH])=O + [CH2]C(F)(F)F | 3.995 |
| ethyl | CCCNC(=O)NCC(F)(F)F | CCCNC([NH])=O + [CH2]C(F)(F)F | 3.976 |
| acetoxy | CC(=O)OCNC(=O)NCC(F)(F)F | CC(=O)OCNC([NH])=O + [CH2]C(F)(F)F | 4.055 |
| benzyl | O=C(NCCc1ccccc1)NCC(F)(F)F | [NH]C(=O)NCCc1ccccc1 + [CH2]C(F)(F)F | 4.027 |
| trifluoromethyl | O=C(NCC(F)(F)F)NCC(F)(F)F | [NH]C(=O)NCC(F)(F)F + [CH2]C(F)(F)F | 4.027 |
| fluoro | O=C(NCF)NCC(F)(F)F | [NH]C(=O)NCF + [CH2]C(F)(F)F | 4.046 |

| substituent | molecule | product | bond dissociation enthalpy (eV) |
| --- | --- | --- | --- |
| chloro | NC(Cl)C(=O)OC[N+](=O)[O-] | NC(Cl)C([O])=O + [CH2][N+](=O)[O-] | 3.878 |
| phenyl | NC(C(=O)OC[N+](=O)[O-])c1ccccc1 | NC(C([O])=O)c1ccccc1 + [CH2][N+](=O)[O-] | 3.798 |
| carbamoyl | NC(=O)C(N)C(=O)OC[N+](=O)[O-] | NC(=O)C(N)C([O])=O + [CH2][N+](=O)[O-] | 3.856 |
| nitro | NC(C(=O)OC[N+](=O)[O-])[N+](=O)[O-] | NC(C([O])=O)[N+](=O)[O-] + [CH2][N+](=O)[O-] | 3.887 |
| bromo | NC(Br)C(=O)OC[N+](=O)[O-] | NC(Br)C([O])=O + [CH2][N+](=O)[O-] | 3.887 |
| trifluoromethyl | NC(C(=O)OC[N+](=O)[O-])C(F)(F)F | NC(C([O])=O)C(F)(F)F + [CH2][N+](=O)[O-] | 3.819 |
| methylsulfonyl | CS(=O)(=O)C(N)C(=O)OC[N+](=O)[O-] | CS(=O)(=O)C(N)C([O])=O + [CH2][N+](=O)[O-] | 3.872 |
| carboxy | NC(C(=O)O)C(=O)OC[N+](=O)[O-] | NC(C([O])=O)C(=O)O + [CH2][N+](=O)[O-] | 3.845 |
| fluoro | NC(F)C(=O)OC[N+](=O)[O-] | NC(F)C([O])=O + [CH2][N+](=O)[O-] | 3.852 |
| acetamido | CC(=O)NC(N)C(=O)OC[N+](=O)[O-] | CC(=O)NC(N)C([O])=O + [CH2][N+](=O)[O-] | 3.823 |
| acetoxy | CC(=O)OC(N)C(=O)OC[N+](=O)[O-] | CC(=O)OC(N)C([O])=O + [CH2][N+](=O)[O-] | 3.806 |
| methoxy | COC(N)C(=O)OC[N+](=O)[O-] | COC(N)C([O])=O + [CH2][N+](=O)[O-] | 3.831 |